Calculated tautomers (isolated molecules, 298.15 K, ±0.5 kcal/mol)

{"tautomer_a": "C=C(O)C1CN(N)CCO1", "tautomer_b": "CC(=O)C1CN(N)CCO1", "delta_h_a_to_b_kcal_per_mol": -10.7, "delta_g_a_to_b_kcal_per_mol": -11.2}
{"tautomer_a": "CC(O)=C1CN(N)CCO1", "tautomer_b": "CC(=O)C1CN(N)CCO1", "delta_h_a_to_b_kcal_per_mol": -8.7, "delta_g_a_to_b_kcal_per_mol": -8.8}
{"tautomer_a": "C=C(O)C1CN(O)CCO1", "tautomer_b": "CC(=O)C1CN(O)CCO1", "delta_h_a_to_b_kcal_per_mol": -10.7, "delta_g_a_to_b_kcal_per_mol": -11.2}
{"tautomer_a": "CC(O)=C1CN(O)CCO1", "tautomer_b": "CC(=O)C1CN(O)CCO1", "delta_h_a_to_b_kcal_per_mol": -8.3, "delta_g_a_to_b_kcal_per_mol": -8.4}
{"tautomer_a": "CC(O)=C1CN(S(C)(=O)=O)CCO1", "tautomer_b": "CC(=O)C1CN(S(C)(=O)=O)CCO1", "delta_h_a_to_b_kcal_per_mol": -8.5, "delta_g_a_to_b_kcal_per_mol": -8.7}
{"tautomer_a": "C=C(O)C1CN(S(C)(=O)=O)CCO1", "tautomer_b": "CC(=O)C1CN(S(C)(=O)=O)CCO1", "delta_h_a_to_b_kcal_per_mol": -10.5, "delta_g_a_to_b_kcal_per_mol": -11.1}